Calculated electron affinities of radicals (isolated molecules, 298.15 K, ±0.6 kcal/mol)

radical: anion, electron affinity (kcal/mol)
[CH2]S(=O)(=O)c1cc(C#N)nc(CO)n1: [CH2-]S(=O)(=O)c1cc(C#N)nc(CO)n1, 76.4
CS(=O)(=O)c1cc(C#N)nc(C[O])n1: CS(=O)(=O)c1cc(C#N)nc(C[O-])n1, 69.3